Electron affinities of radicals (computed, isolated molecules, 298.15 K, ±0.5 kcal/mol):

radical: anion; electron affinity (kcal/mol)
- [NH]Cc1coc(C(N)=O)n1: [NH-]Cc1coc(C(N)=O)n1; 27.3
- CSCNC(=O)[CH]N(C)C: CSCNC(=O)[CH-]N(C)C; 34.1
- CS(=O)(=O)[C]1CN(CO)CCO1: CS(=O)(=O)[C-]1CN(CO)CCO1; 42.4
- NC(=O)[CH]C(N)CO: NC(=O)[CH-]C(N)CO; 46.6
- [CH2]S(=O)(=O)C1CN(CO)CCO1: [CH2-]S(=O)(=O)C1CN(CO)CCO1; 54.7
- NC(=O)CC(N)C[O]: NC(=O)CC(N)C[O-]; 56.4
- [CH2]C(=O)OC(CCCO)[N+](=O)[O-]: [CH2-]C(=O)OC(CCCO)[N+](=O)[O-]; 56.8
- C#CCC=CC(=O)CS([CH2])(=O)=O: C#CCC=CC(=O)CS([CH2-])(=O)=O; 58.8
- CS(=O)(=O)[CH]SCF: CS(=O)(=O)[CH-]SCF; 60.0
- [CH2]S(=O)(=O)CSCF: [CH2-]S(=O)(=O)CSCF; 60.0
- CC(=O)OC(CCC[O])[N+](=O)[O-]: CC(=O)OC(CCC[O-])[N+](=O)[O-]; 60.0
- CS(=O)(=O)C1CN(C[O])CCO1: CS(=O)(=O)C1CN(C[O-])CCO1; 61.1
- CSC[N]C(=O)CN(C)C: CSC[N-]C(=O)CN(C)C; 70.5
- COC(=O)[C]1CC(Cl)OC1=O: COC(=O)[C-]1CC(Cl)OC1=O; 70.5
- [NH]C(=O)c1nc(CN)co1: [NH-]C(=O)c1nc(CN)co1; 75.7
- [NH]C(=O)CC(N)CO: [NH-]C(=O)CC(N)CO; 76.8
- C#CCC=CC(=O)[CH]S(C)(=O)=O: C#CCC=CC(=O)[CH-]S(C)(=O)=O; 76.9
- [C]#CCC=CC(=O)CS(C)(=O)=O: [C-]#CCC=CC(=O)CS(C)(=O)=O; 77.8
- COC(=O)C#Cc1nc(S(=O)(=O)[CH]C#N)ns1: COC(=O)C#Cc1nc(S(=O)(=O)[CH-]C#N)ns1; 84.3